**Length of the N:N bond by substituent (computed, gas phase)**

| substituent | molecule | length of the N:N bond (Å) |
| --- | --- | --- |
| carboxy | CCc1ccc(C(=O)O)nn1 | 1.329 |
| phenyl | CCc1ccc(-c2ccccc2)nn1 | 1.329 |
| vinyl | C=Cc1ccc(CC)nn1 | 1.331 |
| acetyl | CCc1ccc(C(C)=O)nn1 | 1.332 |
| ethyl | CCc1ccc(CC)nn1 | 1.335 |
| aminomethyl | CCc1ccc(CN)nn1 | 1.335 |
| amino | CCc1ccc(N)nn1 | 1.336 |
| methyl | CCc1ccc(C)nn1 | 1.337 |
| hydroxymethyl | CCc1ccc(CO)nn1 | 1.338 |
| chloro | CCc1ccc(Cl)nn1 | 1.338 |
| methylthio | CCc1ccc(SC)nn1 | 1.343 |
| methoxy | CCc1ccc(OC)nn1 | 1.346 |